Computed bond lengths and angles (isolated molecules, atoms numbered as in the SMILES, hydrogens last)

C#C[C@]12CC[C@H]1[C@@H](CCCc1ncsn1)CCS2:

bond	length (Å)
C1#C2	1.207
C2-C3	1.452
C3-C4	1.554
C4-C5	1.545
C5-C6	1.544
C6-C7	1.521
C7-C8	1.528
C8-C9	1.523
C9-C10	1.529
C10-C11	1.497
C11:N12	1.371
N12:C13	1.308
C13:S14	1.701
S14:N15	1.643
C7-C16	1.527
C16-C17	1.519
C17-S18	1.804
C6-C3	1.559
N15:C11	1.318
S18-C3	1.817

angle	value (degrees)
C1-C2-C3	177.9
C2-C3-C4	119.2
C2-C3-C6	116.4
C2-C3-S18	111.4
C4-C3-C6	86.8
C4-C3-S18	108.1
C6-C3-S18	112.9
C3-C4-C5	88.6
C4-C5-C6	87.6
C5-C6-C7	122.9
C5-C6-C3	88.5
C7-C6-C3	121.8
C6-C7-C8	110.3
C6-C7-C16	113.8

C#C[C@]12CC[C@@H]1[C@H](CCCc1ncsn1)CCS2:

bond	length (Å)
C1#C2	1.207
C2-C3	1.461
C3-C4	1.555
C4-C5	1.557
C5-C6	1.541
C6-C7	1.515
C7-C8	1.527
C8-C9	1.523
C9-C10	1.530
C10-C11	1.494
C11:N12	1.374
N12:C13	1.306
C13:S14	1.703
S14:N15	1.647
C7-C16	1.546
C16-C17	1.533
C17-S18	1.825
C6-C3	1.546
N15:C11	1.316
S18-C3	1.811

angle	value (degrees)
C1-C2-C3	177.5
C2-C3-C4	108.8
C2-C3-C6	115.6
C2-C3-S18	110.0
C4-C3-C6	86.0
C4-C3-S18	124.7
C6-C3-S18	110.2
C3-C4-C5	87.0
C4-C5-C6	86.1
C5-C6-C7	132.0
C5-C6-C3	87.9
C7-C6-C3	118.7
C6-C7-C8	115.5
C6-C7-C16	105.4

FC(F)(F)OC=C=CCBr:

bond	length (Å)
F1-C2	1.319
C2-F3	1.330
C2-F4	1.332
C2-O5	1.351
O5-C6	1.392
C6=C7	1.304
C7=C8	1.308
C8-C9	1.489
C9-Br10	1.953

angle	value (degrees)
F1-C2-F3	108.5
F1-C2-F4	108.5
F1-C2-O5	107.3
F3-C2-F4	107.5
F3-C2-O5	112.5
F4-C2-O5	112.4
C2-O5-C6	118.3
O5-C6-C7	126.8
C6-C7-C8	177.8
C7-C8-C9	122.4
C8-C9-Br10	109.9